Calculated isomers of C18H19N3O2S (isolated molecules, 298.15 K, ±1 kcal/mol)

| isomer | ΔH relative to the lowest isomer listed (kcal/mol) |
| --- | --- |
| CS[C@@H]1CC[C@@H](C#Cc2ncnn2C)[C@H]1C(=O)Oc1ccccc1 | 58.1 |
| N#Cc1ccnc2cc(CO[C@@H]3OCCC[C@@H]4SCC[C@@H]34)cnc12 | 35.9 |
| CC(=O)Nc1ccc(C(=O)Cc2ccc(N)c(S)c2)c2c1NCC2 | 0.0 |